Tautomers (computed, isolated molecules, 298.15 K, ±0.3 to 0.7 kcal/mol)

tautomer A	tautomer B	ΔH (A to B) (kcal/mol)	ΔG (A to B) (kcal/mol)	B at equilibrium (%)
CC#CC=CC=NC(C)=O	C=C(O)N=CC=CC#CC	14.4	15.2	<1
Nc1ccncc1C(=O)O	N=C1C=CN=CC1C(=O)O	33.6	34.0	<1
Nc1ccncc1C(=O)O	N=c1cc[nH]cc1C(=O)O	12.0	13.0	<1
CSc1cccc(C(=O)CC(C)(C)C)c1	CSc1cccc(C(O)=CC(C)(C)C)c1	12.8	12.6	<1
CC(F)C[N+](=O)[O-]	CC(F)C=[N+]([O-])O	12.3	12.2	<1
CC(=O)c1ccc2ccc(C(C)(C)C)cc2n1	C=C(O)c1ccc2ccc(C(C)(C)C)cc2n1	7.7	8.5	<1